Bonds broken and formed, calculated (gas phase, 298.15 K, bond dissociation enthalpies in kcal/mol, machine-learned potential, ±0.7 kcal/mol)

CC(=O)NC1CCCC(Cc2ccccc2)N1 + S (hydrogen sulfide) → SCc1ccccc1 + CC(=O)NC1CCCCN1: ΔH 8.9 kcal/mol
  broken: C-C in CC(=O)NC1CCCC(Cc2ccccc2)N1 73.7, S-H in S (hydrogen sulfide) 90.9
  formed: C-S in SCc1ccccc1 62.3, C-H in CC(=O)NC1CCCCN1 93.4